Electron affinities of radicals (computed, gas phase, 298.15 K, ±2 kJ/mol)

radical: anion | electron affinity (kJ/mol)
- [O]Cc1cc(CO)on1: [O-]Cc1cc(CO)on1 | 234.6
- [O]Cc1cc(CO)no1: [O-]Cc1cc(CO)no1 | 253.5